# Computed bonds broken and formed (gas phase, 298.15 K, bond dissociation enthalpies in kJ/mol, from a machine-learned potential, ±2 kJ/mol)

O=C(CCO)OCF + hydrogen fluoride, F -> OCCF + O=COCF; broken C-C in O=C(CCO)OCF 402, F-H in hydrogen fluoride, F 570; formed C-F in OCCF 476, C-H in O=COCF 413; ΔH 972 - 889 = 83 kJ/mol